Proton affinities (computed, gas phase, 298.15 K, ±0.02 eV):

CC1CCC(C=NO)C1

ion formed	atom	proton affinity (eV)
CC1CCC(C=[NH+]O)C1	N	9.022
CC1CCC(C=N[OH2+])C1	O	8.023

C=CCCC(N)c1ccc(F)cc1

ion formed	atom	proton affinity (eV)
C=CCCC([NH3+])c1ccc(F)cc1	N	9.783

CCC(O)C(=O)COC(C)=O

ion formed	atom	proton affinity (eV)
CCC(O)C(=O)COC(C)=[OH+]	O	8.793
CCC([OH2+])C(=O)COC(C)=O	O	8.482
CCC(O)C(=O)C[OH+]C(C)=O	O	8.161

O=C(NCCc1ccccc1)c1cccc(Br)c1

ion formed	atom	proton affinity (eV)
[OH+]=C(NCCc1ccccc1)c1cccc(Br)c1	O	9.477

C#Cc1cnc(F)nc1

ion formed	atom	proton affinity (eV)
C#Cc1cnc(F)[nH+]c1	N	8.742

CC(=O)CC(=O)CCl

ion formed	atom	proton affinity (eV)
CC(=[OH+])CC(=O)CCl	O	8.755
CC(=O)CC(=[OH+])CCl	O	8.400